Bond dissociation enthalpies (calculated, isolated molecules, 298.15 K, ±0.5 kcal/mol)

C[SiH2]Cc1ccccc1:

bond	radicals formed	bond dissociation enthalpy (kcal/mol)
C-Si	C[SiH2] + [CH2]c1ccccc1 (benzyl radical)	77.3
C-H	C[SiH2][CH]c1ccccc1 + [H] (hydrogen atom)	88.8
C-Si	[CH3] (methyl radical) + [SiH2]Cc1ccccc1	90.6
Si-H	C[SiH]Cc1ccccc1 + [H] (hydrogen atom)	93.1
C-H	[CH2][SiH2]Cc1ccccc1 + [H] (hydrogen atom)	101.4
C-C	[CH2][SiH2]C + [c]1ccccc1 (phenyl radical)	101.8
C-H	C[SiH2]Cc1c[c]ccc1 + [H] (hydrogen atom)	112.4
C-H	C[SiH2]Cc1[c]cccc1 + [H] (hydrogen atom)	112.5
C-H	C[SiH2]Cc1cc[c]cc1 + [H] (hydrogen atom)	113.0

CC(=O)OCC(C)CC(C)C:

bond	radicals formed	bond dissociation enthalpy (kcal/mol)
C-C	[CH2]C(C)COC(C)=O + C[CH]C (isopropyl radical)	87.3
C-C	C[CH]CC(C)COC(C)=O + [CH3] (methyl radical)	87.3
C-C	[CH2]OC(C)=O + C[CH]CC(C)C	87.8
C-C	C[CH]COC(C)=O + [CH2]C(C)C	88.2
C-C	CC(=O)OC[CH]CC(C)C + [CH3] (methyl radical)	88.2
C-O	CC([O])=O + [CH2]C(C)CC(C)C	89.7
C-C	[CH3] (methyl radical) + CC(C)CC(C)CO[C]=O	93.9
C-H	C[C](C)CC(C)COC(C)=O + [H] (hydrogen atom)	96.7
C-H	C[C](COC(C)=O)CC(C)C + [H] (hydrogen atom)	97.7
C-H	CC(=O)O[CH]C(C)CC(C)C + [H] (hydrogen atom)	98.4
C-H	[CH2]C(=O)OCC(C)CC(C)C + [H] (hydrogen atom)	98.5
C-H	CC(=O)OCC(C)[CH]C(C)C + [H] (hydrogen atom)	98.7
C-O	C[C]=O (acetyl radical) + CC(C)CC(C)C[O]	99.8
C-H	[CH2]C(COC(C)=O)CC(C)C + [H] (hydrogen atom)	101.5
C-H	[CH2]C(C)CC(C)COC(C)=O + [H] (hydrogen atom)	102.3

O=C(O)CC1C=CC(C2CO2)C=C1:

bond	radicals formed	bond dissociation enthalpy (kcal/mol)
C-C	[CH2]C(=O)O + [CH]1C=CC(C2CO2)C=C1	61.8
C-C	O=C(O)CC1C=C[CH]C=C1 + [CH]1CO1	71.9
C-H	O=C(O)CC1C=C[C](C2CO2)C=C1 + [H] (hydrogen atom)	73.8
C-H	O=C(O)C[C]1C=CC(C2CO2)C=C1 + [H] (hydrogen atom)	76.0
C-C	O=[C]O + [CH2]C1C=CC(C2CO2)C=C1	93.9
C-H	O=C(O)[CH]C1C=CC(C2CO2)C=C1 + [H] (hydrogen atom)	94.9
C-H	O=C(O)CC1C=CC([C]2CO2)C=C1 + [H] (hydrogen atom)	103.0
C-H	O=C(O)CC1C=CC(C2[CH]O2)C=C1 + [H] (hydrogen atom)	103.8
C-O	O=[C]CC1C=CC(C2CO2)C=C1 + [OH] (hydroxyl radical)	109.4
C-H	O=C(O)CC1[C]=CC(C2CO2)C=C1 + [H] (hydrogen atom)	109.8
O-H	[O]C(=O)CC1C=CC(C2CO2)C=C1 + [H] (hydrogen atom)	109.9
C-H	O=C(O)CC1C=[C]C(C2CO2)C=C1 + [H] (hydrogen atom)	110.0

O=C=CC=CCCO:

bond	radicals formed	bond dissociation enthalpy (kcal/mol)
C-C	[CH2]C=CC=C=O + [CH2]O	69.3
C-H	O=C=CC=C[CH]CO + [H] (hydrogen atom)	84.6
C-H	O=C=CC=CC[CH]O + [H] (hydrogen atom)	94.9
C-H	O=C=[C]C=CCCO + [H] (hydrogen atom)	95.8
C-O	[CH2]CC=CC=C=O + [OH] (hydroxyl radical)	96.1
C-C	[CH]=CC=C=O + [CH2]CO	103.2
O-H	[O]CCC=CC=C=O + [H] (hydrogen atom)	106.2
C-H	O=C=C[C]=CCCO + [H] (hydrogen atom)	106.2
C-C	[CH]=C=O + [CH]=CCCO	107.4
C-H	O=C=CC=[C]CCO + [H] (hydrogen atom)	109.4

COc1cnc(CN)cn1:

bond	radicals formed	bond dissociation enthalpy (kcal/mol)
C-O	[CH3] (methyl radical) + NCc1cnc([O])cn1	71.3
C-N	[CH2]c1cnc(OC)cn1 + [NH2] (amino radical)	73.7
C-H	COc1cnc([CH]N)cn1 + [H] (hydrogen atom)	80.9
C-C	COc1cn[c]cn1 + [CH2]N	93.8
C-H	[CH2]Oc1cnc(CN)cn1 + [H] (hydrogen atom)	98.1
N-H	COc1cnc(C[NH])cn1 + [H] (hydrogen atom)	99.6
C-O	C[O] (methoxy radical) + NCc1cn[c]cn1	103.6
C-H	COc1[c]nc(CN)cn1 + [H] (hydrogen atom)	107.3
C-H	COc1cnc(CN)[c]n1 + [H] (hydrogen atom)	108.0

OCc1cccc(C#Cc2nncn2CN2CCCC2F)c1:

bond	radicals formed	bond dissociation enthalpy (kcal/mol)
C-N	OCc1cccc(C#CC2=NN=C[N]2)c1 + [CH2]N1CCCC1F	77.3
C-O	[OH] (hydroxyl radical) + [CH2]c1cccc(C#Cc2nncn2CN2CCCC2F)c1	81.7
C-N	[CH2]n1cnnc1C#Cc1cccc(CO)c1 + FC1CCC[N]1	82.2
C-H	O[CH]c1cccc(C#Cc2nncn2CN2CCCC2F)c1 + [H] (hydrogen atom)	83.2
C-H	OCc1cccc(C#Cc2nncn2CN2[CH]CCC2F)c1 + [H] (hydrogen atom)	92.8
C-H	OCc1cccc(C#Cc2nncn2[CH]N2CCCC2F)c1 + [H] (hydrogen atom)	93.9
C-H	OCc1cccc(C#Cc2nncn2CN2C[CH]CC2F)c1 + [H] (hydrogen atom)	97.8
C-H	OCc1cccc(C#Cc2nncn2CN2CCC[C]2F)c1 + [H] (hydrogen atom)	97.9
C-H	OCc1cccc(C#Cc2nncn2CN2CC[CH]C2F)c1 + [H] (hydrogen atom)	98.2
C-C	[CH2]O + FC1CCCN1Cn1cnnc1C#Cc1c[c]ccc1	99.4
O-H	[O]Cc1cccc(C#Cc2nncn2CN2CCCC2F)c1 + [H] (hydrogen atom)	105.1
C-F	OCc1cccc(C#Cc2nncn2CN2[CH]CCC2)c1 + [F] (fluorine atom)	112.0
C-H	OCc1c[c]cc(C#Cc2nncn2CN2CCCC2F)c1 + [H] (hydrogen atom)	112.8
C-H	OCc1[c]ccc(C#Cc2nncn2CN2CCCC2F)c1 + [H] (hydrogen atom)	113.8
C-H	OCc1[c]c(C#Cc2nncn2CN2CCCC2F)ccc1 + [H] (hydrogen atom)	113.8
C-H	OCc1cc[c]c(C#Cc2nncn2CN2CCCC2F)c1 + [H] (hydrogen atom)	113.8
C-H	OCc1cccc(C#Cc2nn[c]n2CN2CCCC2F)c1 + [H] (hydrogen atom)	118.8
C-C	OCc1c[c]ccc1 + [C]#Cc1nncn1CN1CCCC1F	137.2
C-C	[C]#Cc1cccc(CO)c1 + FC1CCCN1Cn1[c]nnc1	144.1

O=[N+]([O-])C1CCC(F)CC1:

bond	radicals formed	bond dissociation enthalpy (kcal/mol)
C-N	O=[N+][O-] + FC1CC[CH]CC1	62.4
C-H	O=[N+]([O-])[C]1CCC(F)CC1 + [H] (hydrogen atom)	94.1
C-H	O=[N+]([O-])C1CC[C](F)CC1 + [H] (hydrogen atom)	98.8
C-H	O=[N+]([O-])C1[CH]CC(F)CC1 + [H] (hydrogen atom)	99.2
C-H	O=[N+]([O-])C1C[CH]C(F)CC1 + [H] (hydrogen atom)	100.5
C-F	O=[N+]([O-])C1CC[CH]CC1 + [F] (fluorine atom)	114.9